Computed deprotonation enthalpies (gas phase, 298.15 K, ±2 kJ/mol)

CC(O)C[N+](=O)[O-]

ion formed	atom	deprotonation enthalpy (kJ/mol)
CC(O)[CH-][N+](=O)[O-]	C	1452
CC([O-])C[N+](=O)[O-]	O	1504

C=CC1CCN(O)CC1

ion formed	atom	deprotonation enthalpy (kJ/mol)
C=CC1CCN([O-])CC1	O	1563

CNc1cnncc1O

ion formed	atom	deprotonation enthalpy (kJ/mol)
CNc1cnncc1[O-]	O	1390
C[N-]c1cnncc1O	N	1430